## Tautomers (computed, isolated molecules, 298.15 K, from a machine-learned potential, ±0.02 eV)

| tautomer A | tautomer B | ΔH (A to B) (eV) | ΔG (A to B) (eV) |
| --- | --- | --- | --- |
| COC(O)=C(N)C(=O)NC[SiH3] | COC(=O)C(N)C(=O)NC[SiH3] | -0.382 | -0.413 |
| COC(=O)C(=N)C(O)NC[SiH3] | COC(=O)C(N)C(=O)NC[SiH3] | -1.020 | -1.036 |
| COC(O)=C(N)C(O)=NC[SiH3] | COC(=O)C(N)C(=O)NC[SiH3] | -0.888 | -0.921 |
| COC(=O)C(N)=C(O)NC[SiH3] | COC(=O)C(N)C(=O)NC[SiH3] | -0.298 | -0.323 |
| CSCN(C)C(O)C=N | CSCN(C)C(=O)CN | -0.900 | -0.963 |
| CSCN(C)C(O)=CN | CSCN(C)C(=O)CN | -0.957 | -1.003 |
| C=C(O)CNC(O)=NCc1ccccc1 | CC(=O)CNC(=O)NCc1ccccc1 | -1.082 | -1.161 |
| CC(O)=CNC(O)=NCc1ccccc1 | CC(=O)CNC(=O)NCc1ccccc1 | -1.153 | -1.157 |
| C=C(O)CNC(=O)NCc1ccccc1 | CC(=O)CNC(=O)NCc1ccccc1 | -0.430 | -0.498 |
| CC(O)=CN=C(O)NCc1ccccc1 | CC(=O)CNC(=O)NCc1ccccc1 | -0.913 | -0.949 |